Cube of single atoms of N, N18, computed

Start (Å):
N 1.51 0.02 0.01
N 3.12 -0.08 0.06
N 3.20 1.29 0.03
N 3.18 2.98 -0.09
N 2.05 3.24 -0.05
N 0.52 3.14 -0.12
N 0.03 2.26 0.05
N 0.09 -0.09 2.39
N 2.21 0.03 3.37
N 3.37 0.59 3.20
N 3.21 2.23 3.12
N 2.94 3.22 3.17
N 1.39 3.37 3.23
N 0.10 3.05 3.19
N 0.06 1.47 3.36
N 3.14 0.04 1.57
N 3.32 3.26 1.56
N -0.04 3.24 1.68

Relaxed: N6, N4 and 4 N2 (nitrogen)
Energy released: 44.9 eV, ±2%

Heated to 2200 K, 1.5 ps at each temperature: N4 and 7 N2 (nitrogen)

Ladder of single atoms of C, Cl and Mg, C6Cl6Mg4

Start (Å):
C -0.11 0.05 -0.03
C -0.01 3.68 0.10
C 0.05 5.53 0.05
Cl -0.02 7.53 0.04
Cl -0.04 9.45 0.02
C -0.03 11.31 -0.15
Cl 3.93 -0.00 -0.03
Cl 3.99 1.94 -0.07
C 3.95 3.71 -0.01
Cl 3.98 5.62 -0.06
C 3.91 7.58 -0.05
Mg 3.99 9.41 0.12
Mg 4.03 11.31 0.11
Mg 1.97 2.11 -0.01
Mg 1.93 5.90 -0.04
Cl 1.99 9.55 0.05

Relaxed: C6Cl6Mg4
Energy released: 30.5 eV, ±2%

Relaxed positions (Å):
C (-0.04, 0.40, -0.91); C (0.80, 4.13, -0.38); C (0.25, 5.20, -0.11); Cl (-0.48, 6.62, 0.25); Cl (-0.85, 9.76, 1.13); C (0.72, 9.44, 1.82); Cl (3.44, 1.82, -1.15); Cl (5.75, 3.50, -1.02); C (4.05, 3.52, -0.88); Cl (4.82, 7.38, -1.08); C (3.23, 7.21, -0.23); Mg (2.40, 8.92, 0.72); Mg (4.89, 9.92, -0.42); Mg (1.06, 2.09, -0.76); Mg (2.79, 5.17, -0.47); Cl (0.68, 9.58, 3.55)

Ladder of single atoms of O and P, P8O9

Start (Å):
O (-0.01, -0.02, -0.09); P (0.10, 1.72, -0.17); O (0.07, 3.52, -0.01); P (-0.01, 5.27, -0.07); O (0.05, 7.06, 0.01); P (-0.12, 8.82, 0.08); O (-0.01, 10.50, -0.02); P (3.85, -0.07, 0.08); O (3.64, 1.79, -0.04); P (3.82, 3.42, -0.03); O (3.75, 5.26, -0.00); P (3.69, 7.03, -0.00); O (3.73, 8.92, 0.01); P (3.76, 10.58, 0.05); O (1.90, 1.90, -0.03); P (1.82, 5.53, -0.03); O (1.94, 9.02, 0.01)

Relaxed: P8O9
Energy released: 2928 kJ/mol, ±2%

Wheel of single atoms of O and Si, Si13O14

Start (Å):
O 5.57 0.08 -0.01
Si 5.09 1.93 0.02
O 4.27 3.58 0.06
Si 2.80 4.95 -0.09
O 0.94 5.44 0.04
Si -0.95 5.38 -0.00
O -2.83 4.85 -0.03
Si -4.27 3.52 -0.07
O -5.24 1.87 -0.02
Si -5.74 0.10 0.04
O -5.10 -1.92 -0.05
Si -4.12 -3.51 0.06
O -2.77 -4.86 0.03
Si -0.98 -5.38 -0.02
O 1.00 -5.38 0.01
Si 2.84 -4.86 0.03
O 4.18 -3.49 -0.07
Si 5.23 -1.95 0.06
O -3.63 0.00 0.01
Si -1.86 0.06 -0.10
O 0.06 -0.02 -0.09
Si 1.96 -0.11 -0.11
O 3.73 -0.02 -0.03
Si 0.00 -3.80 0.01
O 0.04 -1.86 -0.01
Si -0.03 1.87 0.01
O 0.20 3.79 0.04

Relaxed: Si13O14
Energy released: 1154 kcal/mol, ±2%

Relaxed positions (Å):
O 2.79 0.25 -2.25
Si 2.99 1.59 -3.22
O 2.05 2.73 -2.45
Si 1.04 2.38 -1.19
O 1.16 3.45 0.03
Si 0.77 3.16 1.62
O -0.48 2.35 -1.75
Si -1.88 3.05 -2.25
O -2.85 1.72 -2.36
Si -3.03 0.19 -1.80
O -3.46 -1.12 1.78
Si -4.34 -2.50 1.65
O -3.40 -3.38 0.58
Si -1.94 -3.46 -0.13
O 3.27 -1.85 1.69
Si 3.85 -0.31 1.70
O 3.12 0.36 0.39
Si 2.00 0.33 -0.81
O -2.62 0.37 -0.21
Si -2.13 -0.43 1.12
O -1.31 -1.93 0.43
Si 0.34 -1.42 0.85
O 1.03 -0.97 -0.56
Si 2.51 -3.31 1.66
O 0.96 -2.87 1.26
Si -0.28 0.25 2.42
O 0.21 1.63 1.51